# Bonds broken and formed, calculated (gas phase, 298.15 K, bond dissociation enthalpies in kcal/mol, ±0.5 kcal/mol)

CCC1CN(C(=O)O)CCO1 + hydrogen, [H][H] -> methane, C + CC1CN(C(=O)O)CCO1: ΔH -12.7 kcal/mol
  broken: C-C in CCC1CN(C(=O)O)CCO1 91.0, H-H in hydrogen, [H][H] 104.1
  formed: C-H in methane, C 104.7, C-H in CC1CN(C(=O)O)CCO1 103.1